# Calculated bonds broken and formed (gas phase, 298.15 K, bond dissociation enthalpies in kJ/mol, machine-learned potential, ±2 kJ/mol)

COC1CC1N(C)C + S -> CS + CNC1CC1OC: ΔH 5.7 kJ/mol
  broken: C-N in COC1CC1N(C)C 317.3, S-H in S 380.5
  formed: C-S in CS 311.1, N-H in CNC1CC1OC 381.0

COC1CC1OC(C)=O + C -> COC + CC(=O)OC1CC1: ΔH 29.5 kJ/mol
  broken: O-C in COC1CC1OC(C)=O 396.6, C-H in C 438.0
  formed: O-C in COC 349.5, C-H in CC(=O)OC1CC1 455.6

COCC1CC1 + Cl -> ClC1CC1 + COC: ΔH 44.4 kJ/mol
  broken: C-C in COCC1CC1 399.1, Cl-H in Cl 431.1
  formed: C-Cl in ClC1CC1 383.8, C-H in COC 402.0